Calculated bond strengths of O=C(C=CO)C[SiH3] (gas phase, 298.15 K, some bonds left out, ±1.8 kJ/mol)

| bond | radicals formed | bond dissociation enthalpy (kJ/mol) |
| --- | --- | --- |
| C-C | O=[C]C[SiH3] + [CH]=CO | 450 |
| C-O | [CH]=CC(=O)C[SiH3] + hydroxyl radical, [OH] | 500 |
| C-C | O=[C]C=CO + [CH2][SiH3] | 366 |
| C-Si | [CH2]C(=O)C=CO + [SiH3] | 343 |
| C-H | O=C([C]=CO)C[SiH3] + hydrogen atom, [H] | 486 |
| O-H | [O]C=CC(=O)C[SiH3] + hydrogen atom, [H] | 397 |
| C-H | O=C([CH][SiH3])C=CO + hydrogen atom, [H] | 394 |
| Si-H | O=C(C=CO)C[SiH2] + hydrogen atom, [H] | 389 |